# Vibrations, computed (isolated molecules, harmonic)

## C[C@@]1(SC/C(=N\O)c2nscc2N)CCC[C@H](C(F)(F)F)CS1, C13H18F3N3OS3

Vibrational wavenumbers, cm⁻¹: 14, 22, 36, 40, 54, 66, 90, 110, 133, 156, 181, 189, 200, 212, 228, 246, 256, 258, 282, 305, 325, 337, 339, 343, 350, 373, 389, 401, 406, 410, 421, 492, 503, 508, 519, 532, 569, 572, 592, 601, 631, 653, 685, 714, 726, 760, 768, 790, 792, 802, 813, 876, 883, 887, 900, 914, 926, 973, 991, 1003, 1042, 1071, 1078, 1099, 1108, 1120, 1145, 1162, 1179, 1185, 1193, 1212, 1219, 1226, 1264, 1271, 1293, 1301, 1321, 1330, 1359, 1380, 1380, 1388, 1402, 1409, 1414, 1415, 1462, 1473, 1475, 1491, 1498, 1498, 1502, 1503, 1588, 1645, 1667, 3015, 3034, 3048, 3052, 3062, 3064, 3069, 3074, 3096, 3098, 3112, 3128, 3129, 3150, 3241, 3552, 3675, 3839
Zero-point energy: 8.540 eV
Entropy at 298.15 K (vibrations below 60 cm^-1 counted as 60): 665.1 J/(mol K)
Rotational constants (GHz): 0.266, 0.166, 0.118

## C[C@]1(SCNN)CC[C@@H](Sc2cn[nH]c2)CC1, C11H20N4S2

Vibrational wavenumbers, cm⁻¹: 20, 27, 38, 46, 56, 79, 154, 188, 200, 204, 210, 253, 268, 282, 284, 303, 326, 362, 370, 391, 415, 437, 474, 512, 515, 541, 558, 580, 654, 689, 694, 769, 792, 825, 826, 829, 873, 885, 893, 912, 941, 946, 961, 986, 989, 1032, 1034, 1045, 1048, 1074, 1109, 1134, 1158, 1159, 1162, 1193, 1197, 1198, 1227, 1276, 1276, 1287, 1295, 1304, 1308, 1329, 1330, 1354, 1357, 1381, 1386, 1389, 1407, 1410, 1450, 1474, 1486, 1488, 1490, 1496, 1502, 1504, 1508, 1568, 1655, 3004, 3010, 3022, 3027, 3035, 3040, 3064, 3080, 3082, 3086, 3090, 3099, 3115, 3145, 3254, 3271, 3441, 3468, 3590, 3682
Zero-point energy: 8.595 eV
Entropy at 298.15 K (vibrations below 60 cm^-1 counted as 60): 568.4 J/(mol K)
Rotational constants (GHz): 0.926, 0.167, 0.159

## C[C@]1(SCNN)CC[C@H](Sc2cn[nH]c2)CC1, C11H20N4S2

Vibrational wavenumbers, cm⁻¹: 24, 31, 45, 53, 60, 82, 135, 160, 190, 220, 234, 251, 264, 283, 306, 313, 345, 374, 380, 393, 410, 432, 470, 486, 513, 518, 544, 655, 671, 688, 694, 779, 792, 798, 820, 828, 878, 882, 888, 915, 941, 971, 976, 987, 993, 1004, 1013, 1041, 1048, 1088, 1112, 1123, 1148, 1159, 1160, 1162, 1198, 1206, 1240, 1268, 1281, 1288, 1289, 1298, 1325, 1331, 1344, 1356, 1357, 1376, 1380, 1390, 1406, 1410, 1453, 1481, 1487, 1490, 1490, 1506, 1511, 1512, 1532, 1568, 1673, 3024, 3027, 3032, 3035, 3038, 3044, 3062, 3077, 3080, 3088, 3093, 3109, 3120, 3122, 3255, 3271, 3412, 3554, 3568, 3682
Zero-point energy: 8.609 eV
Entropy at 298.15 K (vibrations below 60 cm^-1 counted as 60): 568.8 J/(mol K)
Rotational constants (GHz): 1.125, 0.140, 0.135

## CC1(SCNS(=O)(=O)c2c(S(N)(=O)=O)[nH]c([N+](=O)[O-])c2Cl)CCC1, C10H15ClN4O6S3

Vibrational wavenumbers, cm⁻¹: 8, 18, 22, 40, 57, 65, 71, 85, 120, 128, 137, 159, 168, 182, 199, 207, 218, 229, 240, 252, 275, 283, 296, 301, 339, 350, 355, 379, 390, 402, 414, 450, 484, 506, 534, 556, 562, 579, 620, 630, 638, 642, 662, 676, 685, 713, 716, 763, 781, 785, 797, 845, 880, 898, 920, 922, 950, 961, 984, 1000, 1038, 1068, 1074, 1107, 1115, 1161, 1169, 1173, 1205, 1207, 1212, 1219, 1245, 1260, 1265, 1284, 1302, 1319, 1330, 1362, 1397, 1415, 1424, 1432, 1457, 1467, 1476, 1484, 1484, 1494, 1494, 1498, 1510, 1549, 1595, 1598, 3027, 3031, 3056, 3060, 3085, 3106, 3113, 3116, 3121, 3128, 3145, 3484, 3503, 3596, 3635
Zero-point energy: 7.663 eV
Entropy at 298.15 K (vibrations below 60 cm^-1 counted as 60): 695.4 J/(mol K)
Rotational constants (GHz): 0.262, 0.116, 0.096

## C[C@@]1(SCOc2cncnc2)CC[C@@H](B(O)O)C1, C11H17BN2O3S

Vibrational wavenumbers, cm⁻¹: 31, 52, 70, 80, 83, 107, 119, 141, 162, 204, 223, 239, 252, 300, 313, 341, 357, 370, 408, 426, 459, 503, 529, 547, 573, 585, 605, 625, 634, 685, 738, 743, 750, 771, 825, 830, 875, 910, 925, 928, 947, 966, 969, 991, 1002, 1005, 1031, 1038, 1052, 1053, 1067, 1081, 1139, 1158, 1184, 1199, 1205, 1221, 1238, 1253, 1260, 1285, 1292, 1296, 1321, 1343, 1352, 1360, 1369, 1392, 1412, 1429, 1454, 1469, 1483, 1487, 1493, 1500, 1507, 1516, 1607, 1627, 3017, 3030, 3042, 3055, 3055, 3069, 3088, 3101, 3118, 3119, 3120, 3145, 3180, 3190, 3203, 3743, 3854
Zero-point energy: 7.780 eV
Entropy at 298.15 K (vibrations below 60 cm^-1 counted as 60): 555.4 J/(mol K)
Rotational constants (GHz): 0.451, 0.404, 0.257

## C[C@@]1(SCc2cccnn2)SNC[C@@H]1B(O)O, C9H14BN3O2S2

Vibrational wavenumbers, cm⁻¹: 23, 53, 79, 82, 100, 132, 144, 163, 174, 202, 239, 270, 279, 309, 330, 339, 356, 376, 377, 480, 492, 501, 543, 578, 583, 606, 638, 644, 692, 706, 713, 727, 768, 823, 833, 843, 875, 896, 939, 961, 1015, 1016, 1027, 1036, 1040, 1058, 1070, 1085, 1104, 1110, 1136, 1145, 1158, 1183, 1218, 1233, 1237, 1252, 1290, 1306, 1350, 1403, 1406, 1414, 1416, 1433, 1468, 1476, 1488, 1492, 1505, 1601, 1633, 3000, 3036, 3066, 3077, 3114, 3122, 3127, 3174, 3193, 3200, 3217, 3476, 3666, 3836
Zero-point energy: 6.570 eV
Entropy at 298.15 K (vibrations below 60 cm^-1 counted as 60): 541.1 J/(mol K)
Rotational constants (GHz): 0.779, 0.261, 0.238